Computed bond dissociation enthalpy by substituent (gas phase, 298.15 K, ±0.02 eV)

substituent	molecule	product	bond dissociation enthalpy (eV)
methoxy	COCOC(=O)CON=O	COCO[C]=O + [CH2]ON=O	3.750
aminomethyl	NCCOC(=O)CON=O	NCCO[C]=O + [CH2]ON=O	3.810
ethyl	CCCOC(=O)CON=O	CCCO[C]=O + [CH2]ON=O	3.812
acetoxy	CC(=O)OCOC(=O)CON=O	CC(=O)OCO[C]=O + [CH2]ON=O	3.826
H	COC(=O)CON=O	CO[C]=O + [CH2]ON=O	3.829
ethynyl	C#CCOC(=O)CON=O	C#CCO[C]=O + [CH2]ON=O	3.836
carbamoyl	NC(=O)COC(=O)CON=O	NC(=O)CO[C]=O + [CH2]ON=O	3.837
carboxy	O=NOCC(=O)OCC(=O)O	[CH2]ON=O + O=[C]OCC(=O)O	3.896

substituent	molecule	product	bond dissociation enthalpy (eV)
nitro	O=[N+]([O-])CC(O)Br	O=[N+]([O-])C[CH]O + [Br]	2.852
carboxymethyl	O=C(O)CCC(O)Br	O=C(O)CC[CH]O + [Br]	2.946
2-oxopropyl	CC(=O)CCC(O)Br	CC(=O)CC[CH]O + [Br]	2.950
tert-butyl	CC(C)(C)CC(O)Br	CC(C)(C)C[CH]O + [Br]	2.980
4-cyanophenyl	N#Cc1ccc(CC(O)Br)cc1	N#Cc1ccc(C[CH]O)cc1 + [Br]	3.010
H	CC(O)Br	C[CH]O + [Br]	3.025
hydroxy	OCC(O)Br	O[CH]CO + [Br]	3.044

substituent	molecule	product	bond dissociation enthalpy (eV)
hydroxy	CC(=O)Nc1ccc(O)cn1	CC(=O)Nc1ccc(O)[c]n1 + [H]	4.649
hydroxymethyl	CC(=O)Nc1ccc(CO)cn1	CC(=O)Nc1ccc(CO)[c]n1 + [H]	4.676
isopropyl	CC(=O)Nc1ccc(C(C)C)cn1	CC(=O)Nc1ccc(C(C)C)[c]n1 + [H]	4.677
cyclopropyl	CC(=O)Nc1ccc(C2CC2)cn1	CC(=O)Nc1ccc(C2CC2)[c]n1 + [H]	4.680
H	2-acetamidopyridine, CC(=O)Nc1ccccn1	CC(=O)Nc1ccc[c]n1 + [H]	4.683
formyl	CC(=O)Nc1ccc(C=O)cn1	CC(=O)Nc1ccc(C=O)[c]n1 + [H]	4.685
methoxycarbonyl	COC(=O)c1ccc(NC(C)=O)nc1	COC(=O)c1[c]nc(NC(C)=O)cc1 + [H]	4.720
nitro	CC(=O)Nc1ccc([N+](=O)[O-])cn1	CC(=O)Nc1ccc([N+](=O)[O-])[c]n1 + [H]	4.772